**Calculated reaction thermochemistry (isolated molecules, 298.15 K, from a machine-learned potential, ±3 kJ/mol)**

reaction: heat of reaction (kJ/mol) | ΔG (kJ/mol)
- C=CS(=O)(=O)CC[N+](=O)[O-] + C ⇌ C=CS(=O)(=O)CC + C[N+](=O)[O-]: 9 | -5
- C=CS(=O)(=O)CC[N+](=O)[O-] + C=CC=C ⇌ O=[N+]([O-])CCS(=O)(=O)C1CC=CCC1: -181 | -118
- C=CS(=O)(=O)CC[N+](=O)[O-] + [H][H] ⇌ CCS(=O)(=O)CC[N+](=O)[O-]: -141 | -104
- C=CS(=O)(=O)CC[N+](=O)[O-] + C ⇌ C=CS(C)(=O)=O + CC[N+](=O)[O-]: 5 | -7
- C=CS(=O)(=O)CC[N+](=O)[O-] + Br ⇌ CC(Br)S(=O)(=O)CC[N+](=O)[O-]: -73 | -27
- C=CS(=O)(=O)CC[N+](=O)[O-] + O ⇌ CC(O)S(=O)(=O)CC[N+](=O)[O-]: -63 | -16
- C=CS(=O)(=O)CC[N+](=O)[O-] + BrBr ⇌ O=[N+]([O-])CCS(=O)(=O)C(Br)CBr: -101 | -52
- C=CS(=O)(=O)CC[N+](=O)[O-] + 3 [H][H] ⇌ C=CS(=O)(=O)CCN + 2 O: -440 | -427
- C=CS(=O)(=O)CC[SiH3] + Br ⇌ O=S(=O)(CC[SiH3])CCBr: -75 | -32
- C=CS(=O)(=O)CC[SiH3] + O ⇌ CC(O)S(=O)(=O)CC[SiH3]: -65 | -19
- C=CS(=O)(=O)CC[SiH3] + O ⇌ O=S(=O)(CCO)CC[SiH3]: -50 | 2
- C=CS(=O)(=O)CC[SiH3] + C=CC=C ⇌ O=S(=O)(CC[SiH3])C1CC=CCC1: -181 | -119
- C=CS(=O)(=O)CC[SiH3] + Br ⇌ CC(Br)S(=O)(=O)CC[SiH3]: -76 | -31
- C=CS(=O)(=O)CC[SiH3] + Cl ⇌ O=S(=O)(CC[SiH3])CCCl: -64 | -22
- C=CS(=O)(=O)CC[SiH3] + C ⇌ C=CS(C)(=O)=O + CC[SiH3]: 17 | 9
- C=CS(=O)(=O)CC[SiH3] + ClCl ⇌ C=CS(=O)(=O)CC([SiH3])Cl + Cl: -106 | -101
- C=CS(=O)(=O)CC[Si](C)(C)C + O ⇌ CC(O)S(=O)(=O)CC[Si](C)(C)C: -66 | -18
- C=CS(=O)(=O)CC[Si](C)(C)C + Cl ⇌ CC(Cl)S(=O)(=O)CC[Si](C)(C)C: -70 | -24
- C=CS(=O)(=O)CC[Si](C)(C)C + C ⇌ C=CS(=O)(=O)CC + C[Si](C)(C)C: 5 | 1
- C=CS(=O)(=O)CC[Si](C)(C)C + O ⇌ C[Si](C)(C)CCS(=O)(=O)CCO: -54 | -6
- C=CS(=O)(=O)CC[Si](C)(C)C + [H][H] ⇌ CCS(=O)(=O)CC[Si](C)(C)C: -141 | -104
- C=CS(=O)(=O)CC[Si](C)(C)C + Cl ⇌ C[Si](C)(C)CCS(=O)(=O)CCCl: -70 | -23
- C=CS(=O)(=O)CC[Si](C)(C)C + ClCl ⇌ C=CS(=O)(=O)C(Cl)C[Si](C)(C)C + Cl: -111 | -105
- C=CS(=O)(=O)CC[Si](C)(C)C + C=CC=C ⇌ C[Si](C)(C)CCS(=O)(=O)C1CC=CCC1: -182 | -118
- C=CS(=O)(=O)CCc1ccc(C(F)(F)F)cc1 + [H][H] ⇌ CCS(=O)(=O)CCc1ccc(C(F)(F)F)cc1: -142 | -107
- C=CS(=O)(=O)CCc1ccc(C(F)(F)F)cc1 + O[N+](=O)[O-] ⇌ C=CS(=O)(=O)CCc1ccc(C(F)(F)F)cc1[N+](=O)[O-] + O: -111 | -104
- C=CS(=O)(=O)CCc1ccc(C(F)(F)F)cc1 + ClCl ⇌ C=CS(=O)(=O)CCc1ccc(C(F)(F)F)c(Cl)c1 + Cl: -106 | -104
- C=CS(=O)(=O)CCc1ccc(C(F)(F)F)cc1 + BrBr ⇌ O=S(=O)(CCc1ccc(C(F)(F)F)cc1)C(Br)CBr: -103 | -55
- C=CS(=O)(=O)CCc1ccc(C(F)(F)F)cc1 + O ⇌ CC(O)S(=O)(=O)CCc1ccc(C(F)(F)F)cc1: -63 | -18
- C=CS(=O)(=O)CCc1ccc(C(F)(F)F)cc1 + ClCl ⇌ C=CS(=O)(=O)CC(Cl)c1ccc(C(F)(F)F)cc1 + Cl: -117 | -113
- C=CS(=O)(=O)CCc1ccc(C(F)(F)F)cc1 + O[N+](=O)[O-] ⇌ C=CS(=O)(=O)CCc1ccc(C(F)(F)F)c([N+](=O)[O-])c1 + O: -92 | -83
- C=CS(=O)(=O)CCc1ccc(C(F)(F)F)cc1 + ClCl ⇌ C=CS(=O)(=O)C(Cl)Cc1ccc(C(F)(F)F)cc1 + Cl: -108 | -106